## Vibrations of CC(=O)C[C@@H]1C[C@H]1/C=C\Br, C8H11BrO, calculated (isolated molecules, harmonic)

Harmonic vibrations (cm^-1): 15, 32, 76, 87, 132, 145, 203, 257, 332, 348, 417, 478, 538, 541, 592, 668, 713, 789, 829, 872, 884, 926, 939, 956, 1008, 1046, 1059, 1084, 1124, 1134, 1147, 1211, 1228, 1256, 1280, 1303, 1318, 1370, 1397, 1438, 1470, 1480, 1488, 1501, 1675, 1772, 3040, 3043, 3108, 3112, 3142, 3144, 3157, 3163, 3182, 3235, 3238
Zero-point energy: 449 kJ/mol
Entropy at 298.15 K (vibrations below 60 cm^-1 counted as 60): 449.9 J/(mol K)
Rotational constants (GHz): 1.427, 0.461, 0.382